**Acidities (calculated, isolated molecules, 298.15 K, ±0.5 kcal/mol)**

N#CN1CCC(C=O)C1

ion formed: atom, deprotonation enthalpy (kcal/mol)
N#CN1CC[C-](C=O)C1: C, 349.1

CC(=O)CCC(N)=S

CC(=O)CCC([NH-])=S: N, 342.8
CC(=O)[CH-]CC(N)=S: C, 345.1
[CH2-]C(=O)CCC(N)=S: C, 345.4

O=[N+]([O-])c1ccc(C2OC2B(O)O)cc1

O=[N+]([O-])c1ccc(C2OC2B([O-])O)cc1: O, 344.4

CC(=O)Oc1cccc(C(=O)NCC#N)c1

CC(=O)Oc1cccc(C(=O)[N-]CC#N)c1: N, 335.2
[CH2-]C(=O)Oc1cccc(C(=O)NCC#N)c1: C, 351.7
CC(=O)Oc1cccc(C(=O)N[CH-]C#N)c1: C, 357.1